**Computed geometry and vibrations of CC(=O)c1ccnc(S(C)(=O)=O)c1, C8H9NO3S (gas phase, Å, at the energy minimum)**

22
C8H9NO3S
C 0.5620 0.4586 3.3396
C 0.7647 1.5060 2.2809
O 1.0806 2.6442 2.5513
C 0.5634 1.1127 0.8432
C 0.7607 2.0647 -0.1531
C 0.5642 1.7054 -1.4798
N 0.2039 0.4756 -1.8592
C 0.0253 -0.4164 -0.8925
S -0.3908 -2.0693 -1.4241
C -1.6668 -1.7947 -2.6062
O 0.7428 -2.6203 -2.1006
O -0.9430 -2.7390 -0.2817
C 0.1759 -0.1693 0.4647
H -0.4535 0.0648 3.2955
H 0.7416 0.9028 4.3127
H 1.2436 -0.3774 3.1828
H 1.0572 3.0668 0.1190
H 0.7015 2.4259 -2.2741
H -2.5194 -1.3429 -2.1077
H -1.2765 -1.1568 -3.3924
H -1.9225 -2.7793 -2.9908
H -0.0149 -0.9620 1.1725

Harmonic vibrations (cm^-1): 33, 44, 109, 116, 157, 174, 199, 215, 267, 283, 324, 360, 381, 423, 459, 496, 526, 542, 604, 641, 713, 748, 770, 840, 881, 933, 973, 975, 982, 1008, 1009, 1049, 1103, 1114, 1152, 1196, 1264, 1291, 1318, 1349, 1377, 1398, 1410, 1454, 1466, 1476, 1486, 1502, 1598, 1638, 1758, 3048, 3066, 3119, 3170, 3171, 3188, 3192, 3220, 3222
Zero-point energy: 102.9 kcal/mol
Entropy at 298.15 K (vibrations below 60 cm^-1 counted as 60): 464.6 J/(mol K)
Rotational constants (GHz): 1.465, 0.430, 0.359